Computed tautomers (gas phase, 298.15 K, machine-learned potential, ±1.9 kJ/mol)

tautomer A	tautomer B	ΔH (A to B) (kJ/mol)	ΔG (A to B) (kJ/mol)	B at equilibrium (%)
Clc1ccc(Cc2ccccc2)nc1	ClC1=CNC(=Cc2ccccc2)C=C1	78	78	<1
COC(=O)CCC(C)OC	COC(O)=CCC(C)OC	99	98	<1
CNc1nc[nH]c1C#N	CNc1[nH]cnc1C#N	13	12	<1